Conformers, computed (isolated molecules, atoms numbered as in the SMILES, hydrogens last, ±0.1 kcal/mol):

**C=Cc1nc(Nc2ccccc2)c(O)nc1[N+](=O)[O-]**

| conformer | shape | energy above the lowest (kcal/mol) |
| --- | --- | --- |
| 1 | C1-C2-C3-N4 -9°; N4-C5-N6-C7 -1°; C5-N6-C7-C8 -12°; C5-C13-O14-H29 -179°; N15-C16-N17-O18 144° | 0.00 |
| 2 | C1-C2-C3-N4 145°; N4-C5-N6-C7 -1°; C5-N6-C7-C8 -180°; C5-C13-O14-H29 180°; N15-C16-N17-O18 -63° | 3.23 |
| 3 | C1-C2-C3-N4 -3°; N4-C5-N6-C7 -140°; C5-N6-C7-C8 23°; C5-C13-O14-H29 178°; N15-C16-N17-O18 138° | 4.88 |

**OCCC/N=C/CCl**

| conformer | shape | energy above the lowest (kcal/mol) |
| --- | --- | --- |
| 1 | H9-O1-C2-C3 49°; O1-C2-C3-C4 -71°; C2-C3-C4-N5 61°; C3-C4-N5-C6 125°; N5-C6-C7-Cl8 -124°; hydrogen bond O1-H···N5 2.04 Å | 0.00 |
| 2 | H9-O1-C2-C3 -46°; O1-C2-C3-C4 70°; C2-C3-C4-N5 -62°; C3-C4-N5-C6 -126°; N5-C6-C7-Cl8 -126°; hydrogen bond O1-H···N5 2.03 Å | 0.11 |
| 3 | H9-O1-C2-C3 -174°; O1-C2-C3-C4 58°; C2-C3-C4-N5 61°; C3-C4-N5-C6 -114°; N5-C6-C7-Cl8 -119° | 0.99 |
| 4 | H9-O1-C2-C3 -66°; O1-C2-C3-C4 -57°; C2-C3-C4-N5 -64°; C3-C4-N5-C6 118°; N5-C6-C7-Cl8 -125° | 1.76 |
| 5 | H9-O1-C2-C3 180°; O1-C2-C3-C4 62°; C2-C3-C4-N5 175°; C3-C4-N5-C6 118°; N5-C6-C7-Cl8 -125° | 2.36 |

**OCCC/N=C\CCl**

| conformer | shape | energy above the lowest (kcal/mol) |
| --- | --- | --- |
| 1 | H9-O1-C2-C3 45°; O1-C2-C3-C4 -72°; C2-C3-C4-N5 59°; C3-C4-N5-C6 149°; N5-C6-C7-Cl8 -116°; hydrogen bond O1-H···N5 2.01 Å | 0.00 |
| 2 | H9-O1-C2-C3 -49°; O1-C2-C3-C4 70°; C2-C3-C4-N5 -60°; C3-C4-N5-C6 -123°; N5-C6-C7-Cl8 -109°; hydrogen bond O1-H···N5 2.02 Å | 0.19 |
| 3 | H9-O1-C2-C3 -46°; O1-C2-C3-C4 76°; C2-C3-C4-N5 -54°; C3-C4-N5-C6 -179°; N5-C6-C7-Cl8 -112°; hydrogen bond O1-H···N5 2.02 Å | 0.36 |
| 4 | H9-O1-C2-C3 173°; O1-C2-C3-C4 58°; C2-C3-C4-N5 64°; C3-C4-N5-C6 -114°; N5-C6-C7-Cl8 -102° | 0.54 |
| 5 | H9-O1-C2-C3 -173°; O1-C2-C3-C4 63°; C2-C3-C4-N5 65°; C3-C4-N5-C6 178°; N5-C6-C7-Cl8 -113° | 1.64 |

**CC[C@H]1NCS[C@@H](NC(=O)n2ccc(CCCO)c2)[C@H]1C=O**

| conformer | shape | energy above the lowest (kcal/mol) |
| --- | --- | --- |
| 1 | C1-C2-C3-N4 70°; S6-C7-N8-C9 -99°; C7-N8-C9-O10 -6°; N8-C9-N11-C12 178°; C13-C14-C15-C16 -95°; C2 on C3 equatorial; N8 on C7 equatorial; C21 on C20 axial; hydrogen bond N8-H···O22 2.08 Å | 0.00 |
| 2 | C1-C2-C3-N4 69°; S6-C7-N8-C9 -140°; C7-N8-C9-O10 4°; N8-C9-N11-C12 169°; C13-C14-C15-C16 -65°; C2 on C3 equatorial; N8 on C7 equatorial; C21 on C20 axial; hydrogen bond N8-H···O22 2.15 Å | 0.77 |
| 3 | C1-C2-C3-N4 66°; S6-C7-N8-C9 -156°; C7-N8-C9-O10 -1°; N8-C9-N11-C12 167°; C13-C14-C15-C16 -94°; C2 on C3 equatorial; N8 on C7 equatorial; C21 on C20 axial | 0.80 |
| 4 | C1-C2-C3-N4 179°; S6-C7-N8-C9 -144°; C7-N8-C9-O10 6°; N8-C9-N11-C12 -9°; C13-C14-C15-C16 -71°; C2 on C3 equatorial; N8 on C7 equatorial; C21 on C20 axial; hydrogen bond N8-H···O22 2.15 Å | 0.83 |
| 5 | C1-C2-C3-N4 178°; S6-C7-N8-C9 -158°; C7-N8-C9-O10 -5°; N8-C9-N11-C12 -172°; C13-C14-C15-C16 -68°; C2 on C3 equatorial; N8 on C7 equatorial; C21 on C20 axial | 0.86 |